Electron affinities of radicals, calculated (gas phase, 298.15 K, machine-learned potential, ±1.8 kJ/mol):

| radical | anion | electron affinity (kJ/mol) |
| --- | --- | --- |
| [O]C(=O)C1C=N1 | O=C([O-])C1C=N1 | 346.9 |
| [O]CC=CCF | [O-]CC=CCF | 211.7 |
| CC1[CH]C(=O)N(C=O)C1 | CC1[CH-]C(=O)N(C=O)C1 | 217.3 |
| O=C(F)[CH][SiH3] | O=C(F)[CH-][SiH3] | 269.7 |